Computed isomers (gas phase, 298.15 K):

**C9H8N2 (±0.5 kcal/mol)**

isomer: relative enthalpy (kcal/mol)
c1ccc(-c2cnc[nH]2)cc1: 0.0
c1ccc(-c2cc[nH]n2)cc1: 10.2
c1ccc(-c2ccn[nH]2)cc1: 10.9
C#Cc1ccnc(CC=C)n1: 58.9
C#Cc1ccnc(C2CC2)n1: 61.9
CC#Cc1cc(C#CC)[nH]n1: 82.9

**C10H11NOS (±0.2 kcal/mol)**

C=C[C@@H](S)O/C=C\c1ccncc1: 0.0
C=C[C@@H](S)O/C=C/c1ccncc1: 0.4

**C8H11NO (±0.2 kcal/mol)**

N#CC/C=C/OCC1CC1: 0.0
N#CC/C=C\OCC1CC1: 0.4